Enthalpies of isomers (calculated, gas phase, 298.15 K):

C7H14N2 (±0.19 kcal/mol)

isomer	relative enthalpy (kcal/mol)
CC/N=C\C=C/N(C)C	8.0
CC/N=C/C=C\N(C)C	5.5
CC/N=C\C=C\N(C)C	2.5
CC/N=C/C=C/N(C)C	0.0

C17H21N5S (±0.3 kcal/mol)

isomer	relative enthalpy (kcal/mol)
c1ccc(NCc2snnc2/N=N/[C@]23CCCC[C@H]2CC3)cc1	0.0
c1ccc(NCc2snnc2/N=N/[C@]23CCCC[C@@H]2CC3)cc1	7.3

C9H15NO2 (±0.2 kcal/mol)

isomer	relative enthalpy (kcal/mol)
CN(C)[C@H]1C=CCC[C@@H]1C(=O)O	0.0
CN(C)[C@H]1C=CCC[C@H]1C(=O)O	2.7

C6H8ClOP (±0.4 kcal/mol)

isomer	relative enthalpy (kcal/mol)
CP(C)c1ccc(Cl)o1	0.0
ClCC[P@H]c1ccco1	4.9

C12H11F3N2OS (±0.8 kcal/mol)

isomer	relative enthalpy (kcal/mol)
COc1c[nH]c(SCc2cccc(C(F)(F)F)c2)n1	0.0
NNc1cccc(COc2csc(C(F)(F)F)c2)c1	28.1

C11H17BrN2OSi (±0.3 kcal/mol)

isomer	relative enthalpy (kcal/mol)
C[Si](C)(c1ccc(/C=N/O)cc1)[C@H](N)CBr	0.0
C[Si](C)(c1ccc(/C=N\O)cc1)[C@H](N)CBr	1.9

C11H14N4O2 (±0.3 kcal/mol)

isomer	relative enthalpy (kcal/mol)
NC(=O)[C@H]1CCN[C@H]1C(=O)Nc1ccncc1	3.3
NC(=O)[C@H]1CCN[C@@H]1C(=O)Nc1ccncc1	0.0

C13H18F3N3OS3 (±0.3 kcal/mol)

isomer	relative enthalpy (kcal/mol)
C[C@]1(SC/C(=N/O)c2nscc2N)CCC[C@H](C(F)(F)F)CS1	5.9
C[C@]1(SC/C(=N\O)c2nscc2N)CCC[C@@H](C(F)(F)F)CS1	0.0
C[C@]1(SC/C(=N/O)c2nscc2N)CCC[C@@H](C(F)(F)F)CS1	5.5
C[C@]1(SC/C(=N\O)c2nscc2N)CCC[C@H](C(F)(F)F)CS1	3.4